Enthalpies of isomers, calculated (isolated molecules, 298.15 K, machine-learned potential, ±0.011 eV):

**C11H14ClNO2**

| isomer | enthalpy above the lowest of these (eV) |
| --- | --- |
| COC/C(=N/Cc1ccc(Cl)cc1)OC | 0.148 |
| COC/C(=N\Cc1ccc(Cl)cc1)OC | 0.000 |

**C8H14N2OSi**

| isomer | enthalpy above the lowest of these (eV) |
| --- | --- |
| C[Si](C)(C)/C=C\c1conc1N | 0.132 |
| C[Si](C)(C)/C=C/c1conc1N | 0.000 |

**C16H19Cl**

| isomer | enthalpy above the lowest of these (eV) |
| --- | --- |
| CC(C)(C)[C@H]1C=C[C@@H](c2ccc(Cl)cc2)C=C1 | 0.002 |
| CC(C)(C)[C@H]1C=C[C@H](c2ccc(Cl)cc2)C=C1 | 0.000 |